Computed proton affinities (isolated molecules, 298.15 K, machine-learned potential, ±2 kJ/mol):

**CC(C)(C)C1CCCC1N**

ion formed: atom; proton affinity (kJ/mol)
- CC(C)(C)C1CCCC1[NH3+]: N; 943

**CC(C)(C)C1CCCC1OO**

- CC(C)(C)C1CCCC1[OH+]O: O; 794